**Computed geometry (gas phase, Å, at the energy minimum)**

CC#C/C(O)=C\C(=O)CC(C)(C)C, C11H16O2

29
CC#C/C(O)=C\C(=O)CC(C)(C)C
C 2.1850 0.9243 4.5676
C 0.9944 0.6508 3.7756
C 0.0554 0.3934 3.0598
C -1.1335 0.1457 2.3188
O -2.2941 0.4994 2.9361
C -1.2027 -0.3922 1.0852
C -0.0300 -0.8127 0.3049
O 1.1129 -0.7335 0.7251
C -0.3040 -1.3447 -1.0862
C -0.1747 -0.2780 -2.1956
C 1.2571 0.2458 -2.2678
C -0.5333 -0.9456 -3.5213
C -1.1337 0.8846 -1.9461
H 2.1366 0.4105 5.5257
H 2.2829 1.9917 4.7566
H 3.0714 0.5849 4.0356
H -2.0742 0.8557 3.8006
H -2.1865 -0.5112 0.6541
H -1.3074 -1.7745 -1.1294
H 0.4212 -2.1366 -1.2781
H 1.9554 -0.5641 -2.4823
H 1.5629 0.7062 -1.3299
H 1.3405 0.9883 -3.0630
H -0.4308 -0.2372 -4.3445
H -1.5625 -1.3078 -3.5121
H 0.1239 -1.7932 -3.7200
H -0.8845 1.4214 -1.0304
H -2.1647 0.5353 -1.8653
H -1.0829 1.5933 -2.7738

Rotational constants (GHz): 1.389, 0.385, 0.334

CP(C)[C@@]1(C=O)CCCc2onnc2C1, C10H15N2O2P

30
CP(C)[C@@]1(C=O)CCCc2onnc2C1
C 0.6871 2.9191 1.2195
P -0.7888 1.8349 1.1219
C -1.7149 2.7713 -0.1675
C -0.1411 0.3339 0.1621
C 0.4026 0.8280 -1.1437
O 1.5484 1.1788 -1.3222
C 0.9434 -0.3078 1.0449
C 1.7627 -1.4566 0.4458
C 1.0344 -2.7910 0.2891
C -0.0788 -2.7094 -0.6886
O -0.2173 -3.6525 -1.6226
N -1.3547 -3.2820 -2.4046
N -1.8110 -2.2102 -1.9351
C -1.0629 -1.7910 -0.8567
C -1.3676 -0.5583 -0.0788
H 1.2287 2.9841 0.2755
H 1.3636 2.5822 2.0016
H 0.3302 3.9116 1.4963
H -2.1177 3.6606 0.3167
H -1.0928 3.0890 -1.0040
H -2.5593 2.1945 -0.5408
H -0.3372 0.9047 -1.9620
H 0.4700 -0.6366 1.9754
H 1.6566 0.4706 1.3134
H 2.6126 -1.6244 1.1088
H 2.1745 -1.1493 -0.5152
H 0.6357 -3.1117 1.2554
H 1.7303 -3.5604 -0.0417
H -2.1301 -0.0082 -0.6318
H -1.8066 -0.8139 0.8886

Rotational constants (GHz): 1.027, 0.375, 0.329